Conformers (calculated, gas phase, atoms numbered as in the SMILES, hydrogens last, ±0.4 kJ/mol):

**ON(Cc1cnccn1)C(F)(F)F**

| conformer | shape | energy above the lowest (kJ/mol) |
| --- | --- | --- |
| 1 | H14-O1-N2-C3 -132°; O1-N2-C3-C4 76°; N2-C3-C4-C5 30°; O1-N2-C10-F11 61° | 0.0 |
| 2 | H14-O1-N2-C3 131°; O1-N2-C3-C4 -74°; N2-C3-C4-C5 90°; O1-N2-C10-F11 -60° | 1.0 |
| 3 | H14-O1-N2-C3 -47°; O1-N2-C3-C4 65°; N2-C3-C4-C5 131°; O1-N2-C10-F11 -179°; hydrogen bond O1-H···N9 1.95 Å | 1.2 |
| 4 | H14-O1-N2-C3 -129°; O1-N2-C3-C4 -58°; N2-C3-C4-C5 78°; O1-N2-C10-F11 55° | 6.6 |
| 5 | H14-O1-N2-C3 132°; O1-N2-C3-C4 -162°; N2-C3-C4-C5 44°; O1-N2-C10-F11 -177° | 7.8 |

**ON(c1ccccn1)C(F)F**

| conformer | shape | energy above the lowest (kJ/mol) |
| --- | --- | --- |
| 1 | H12-O1-N2-C3 -130°; O1-N2-C3-C4 19°; O1-N2-C9-F10 -63° | 0.0 |
| 2 | H12-O1-N2-C3 -13°; O1-N2-C3-C4 -174°; O1-N2-C9-F10 165°; hydrogen bond O1-H···N8 1.86 Å | 2.4 |
| 3 | H12-O1-N2-C3 76°; O1-N2-C3-C4 18°; O1-N2-C9-F10 54° | 4.5 |
| 4 | H12-O1-N2-C3 -20°; O1-N2-C3-C4 -171°; O1-N2-C9-F10 63°; hydrogen bond O1-H···N8 1.93 Å | 8.6 |
| 5 | H12-O1-N2-C3 10°; O1-N2-C3-C4 171°; O1-N2-C9-F10 -66°; hydrogen bond O1-H···N8 1.84 Å | 10.7 |

**ON(c1cnncc1Cc1c[nH]cn1)C(F)F**

| conformer | shape | energy above the lowest (kJ/mol) |
| --- | --- | --- |
| 1 | H18-O1-N2-C3 -106°; O1-N2-C3-C4 -139°; C7-C8-C9-C10 -120°; C8-C9-C10-C11 87°; O1-N2-C15-F16 79°; hydrogen bond O1-H···N14 1.77 Å | 0.0 |
| 2 | H18-O1-N2-C3 86°; O1-N2-C3-C4 73°; C7-C8-C9-C10 -93°; C8-C9-C10-C11 114°; O1-N2-C15-F16 176°; hydrogen bond O1-H···N14 1.83 Å | 1.5 |
| 3 | H18-O1-N2-C3 115°; O1-N2-C3-C4 126°; C7-C8-C9-C10 129°; C8-C9-C10-C11 -82°; O1-N2-C15-F16 175°; hydrogen bond O1-H···N14 1.81 Å | 6.5 |
| 4 | H18-O1-N2-C3 89°; O1-N2-C3-C4 79°; C7-C8-C9-C10 -92°; C8-C9-C10-C11 112°; O1-N2-C15-F16 -167°; hydrogen bond O1-H···N14 1.82 Å | 6.6 |

**ON(c1conn1)C(F)F**

| conformer | shape | energy above the lowest (kJ/mol) |
| --- | --- | --- |
| 1 | H11-O1-N2-C3 -131°; O1-N2-C3-C4 10°; O1-N2-C8-F9 53° | 0.0 |
| 2 | H11-O1-N2-C3 107°; O1-N2-C3-C4 98°; O1-N2-C8-F9 174° | 3.6 |
| 3 | H11-O1-N2-C3 -123°; O1-N2-C3-C4 -92°; O1-N2-C8-F9 -60° | 3.7 |

**ON(c1ncnc(C#Cc2nc3nncnc3[nH]2)n1)C(F)(F)S**

| conformer | shape | energy above the lowest (kJ/mol) |
| --- | --- | --- |
| 1 | H24-O1-N2-C3 -10°; O1-N2-C3-N4 -168°; O1-N2-C20-F21 -167°; N2-C20-S23-H28 -59°; hydrogen bond O1-H···N19 1.85 Å | 0.0 |
| 2 | H24-O1-N2-C3 -8°; O1-N2-C3-N4 13°; O1-N2-C20-F21 83°; N2-C20-S23-H28 60°; hydrogen bond O1-H···N4 1.85 Å | 4.2 |
| 3 | H24-O1-N2-C3 -7°; O1-N2-C3-N4 -170°; O1-N2-C20-F21 -161°; N2-C20-S23-H28 61°; hydrogen bond O1-H···N19 1.86 Å | 4.2 |
| 4 | H24-O1-N2-C3 6°; O1-N2-C3-N4 -12°; O1-N2-C20-F21 48°; N2-C20-S23-H28 -174°; hydrogen bond O1-H···N4 1.87 Å | 4.3 |
| 5 | H24-O1-N2-C3 -7°; O1-N2-C3-N4 13°; O1-N2-C20-F21 -49°; N2-C20-S23-H28 166°; hydrogen bond O1-H···N4 1.87 Å | 5.0 |

**ON(c1nnc[nH]1)C(F)(F)F**

| conformer | shape | energy above the lowest (kJ/mol) |
| --- | --- | --- |
| 1 | H12-O1-N2-C3 -26°; O1-N2-C3-N4 9°; O1-N2-C8-F9 178°; hydrogen bond O1-H···N4 2.06 Å | 0.0 |
| 2 | H12-O1-N2-C3 117°; O1-N2-C3-N4 -120°; O1-N2-C8-F9 -176° | 4.0 |